Relaxed molecules, calculated positions (bohr). Atoms in the order of the SMILES, hydrogens last

**C=C(CO)CO/C=C\CCO**

atom x y z
C1 -2.089 -2.729 -5.317
C2 -0.562 -1.480 -3.747
C3 1.486 -2.784 -2.271
O4 3.818 -1.493 -2.502
C5 -0.817 1.321 -3.387
O6 -0.749 2.054 -0.778
C7 -2.533 0.943 0.724
C8 -2.377 1.064 3.235
C9 -0.305 2.387 4.666
C10 2.205 0.974 4.694
O11 3.371 0.913 2.270
H12 -1.824 -4.723 -5.676
H13 -3.618 -1.790 -6.293
H14 0.927 -2.881 -0.284
H15 1.685 -4.719 -2.964
H16 4.335 -1.006 -0.824
H17 -2.559 2.011 -4.252
H18 0.786 2.291 -4.229
H19 -4.044 -0.027 -0.253
H20 -3.871 0.146 4.283
H21 0.025 4.263 3.868
H22 -0.904 2.666 6.617
H23 1.915 -0.964 5.345
H24 3.499 1.905 6.001
H25 2.206 1.654 1.077

**COCCCCBr**

atom x y z
C1 0.571 -0.201 4.943
O2 -0.642 0.394 2.650
C3 -0.569 -1.652 0.937
C4 -1.947 -0.898 -1.453
C5 -0.981 1.560 -2.604
C6 1.831 1.633 -3.104
Br7 2.899 -1.011 -5.449
H8 0.492 1.469 6.132
H9 -0.377 -1.767 5.905
H10 2.547 -0.723 4.630
H11 1.401 -2.155 0.529
H12 -1.465 -3.318 1.782
H13 -1.763 -2.435 -2.815
H14 -3.952 -0.684 -1.030
H15 -1.382 3.113 -1.305
H16 -1.997 1.942 -4.357
H17 2.400 3.391 -3.993
H18 2.937 1.339 -1.403

**CP(C)[C@H]1C[C@@H]1c1ccc(C#N)cc1**

atom x y z
C1 3.170 -1.664 -6.895
P2 3.293 0.856 -4.513
C3 0.606 2.772 -5.591
C4 1.789 -0.771 -1.899
C5 3.435 -2.077 0.037
C6 2.086 0.312 0.724
C7 -0.094 0.258 2.504
C8 -2.387 1.384 1.844
C9 -4.411 1.391 3.507
C10 -4.159 0.254 5.874
C11 -6.245 0.247 7.603
N12 -7.930 0.249 9.001
C13 -1.877 -0.877 6.561
C14 0.133 -0.868 4.879
H15 4.453 -3.178 -6.351
H16 1.269 -2.435 -7.099
H17 3.789 -0.925 -8.714
H18 0.211 4.242 -4.204
H19 1.084 3.693 -7.369
H20 -1.089 1.630 -5.867
H21 -0.015 -1.675 -2.273
H22 5.459 -1.994 -0.224
H23 2.724 -3.819 0.830
H24 3.258 1.988 0.852
H25 -2.579 2.251 0.003
H26 -6.185 2.262 2.989
H27 -1.696 -1.754 8.396
H28 1.901 -1.751 5.402

**C=C[C@H](O/C=C/CC#N)C(=O)OC**

atom x y z
C1 6.016 0.225 -3.426
C2 3.704 -0.662 -3.844
C3 1.404 0.120 -2.381
O4 2.074 1.963 -0.585
C5 0.150 3.011 0.729
C6 -2.321 2.573 0.473
C7 -4.197 3.860 2.171
C8 -5.482 2.032 3.813
N9 -6.461 0.546 5.081
C10 0.222 -2.241 -1.205
O11 -1.226 -3.568 -2.358
O12 1.031 -2.664 1.130
C13 -0.082 -4.832 2.325
H14 6.372 1.609 -1.970
H15 7.589 -0.425 -4.548
H16 3.344 -2.054 -5.297
H17 -0.017 0.868 -3.683
H18 0.867 4.330 2.117
H19 -3.066 1.238 -0.883
H20 -3.262 5.253 3.364
H21 -5.639 4.851 1.083
H22 -2.116 -4.588 2.459
H23 0.762 -4.917 4.188
H24 0.339 -6.526 1.246

**C[C@H](C=O)/C=C/CF**

atom x y z
C1 -0.460 3.397 -2.443
C2 0.289 0.662 -1.982
C3 -0.973 -1.111 -3.846
O4 -2.464 -0.458 -5.438
C5 -0.346 -0.205 0.647
C6 1.309 -1.258 2.224
C7 0.695 -2.122 4.834
F8 -1.831 -1.754 5.386
H9 -0.060 3.947 -4.383
H10 0.562 4.641 -1.164
H11 -2.479 3.650 -2.130
H12 2.324 0.408 -2.262
H13 -0.438 -3.119 -3.638
H14 -2.285 0.046 1.254
H15 3.261 -1.516 1.654
H16 1.797 -1.076 6.229
H17 1.100 -4.131 5.059

**CS/C=C/OCc1ccc(Cl)cc1**

atom x y z
C1 3.068 0.882 -5.879
S2 5.290 -0.956 -4.055
C3 3.574 -1.259 -1.237
C4 4.496 -0.269 0.901
O5 3.536 -0.487 3.265
C6 1.305 -1.951 3.527
C7 -1.011 -0.682 2.461
C8 -2.972 -2.132 1.475
C9 -5.150 -0.997 0.539
C10 -5.338 1.619 0.583
Cl11 -8.022 3.059 -0.612
C12 -3.402 3.100 1.553
C13 -1.246 1.939 2.495
H14 2.780 2.727 -5.024
H15 3.875 1.108 -7.757
H16 1.275 -0.108 -6.034
H17 1.827 -2.317 -1.300
H18 6.217 0.829 0.909
H19 1.101 -2.221 5.556
H20 1.572 -3.803 2.648
H21 -2.803 -4.169 1.416
H22 -6.670 -2.115 -0.233
H23 -3.585 5.132 1.561
H24 0.282 3.076 3.234

**C=C[C@H](S/C=C\c1ccc(Cl)cc1)S(C)(=O)=O**

atom x y z
C1 5.036 -3.925 -3.775
C2 2.795 -4.056 -4.909
C3 0.506 -2.524 -4.241
S4 1.122 -0.242 -1.791
C5 -1.521 1.723 -2.130
C6 -2.291 3.465 -0.458
C7 -1.183 4.104 1.994
C8 -2.775 5.008 3.905
C9 -1.855 5.602 6.285
C10 0.710 5.316 6.769
Cl11 1.886 6.052 9.730
C12 2.347 4.474 4.901
C13 1.397 3.881 2.526
S14 -2.092 -4.631 -3.484
C15 -1.226 -6.010 -0.576
O16 -2.096 -6.561 -5.390
O17 -4.304 -3.115 -3.105
H18 5.418 -2.628 -2.242
H19 6.569 -5.123 -4.391
H20 2.483 -5.384 -6.435
H21 -0.216 -1.556 -5.918
H22 -2.601 1.423 -3.836
H23 -4.002 4.472 -0.951
H24 -4.771 5.227 3.520
H25 -3.097 6.282 7.754
H26 4.342 4.313 5.297
H27 2.702 3.305 1.065
H28 0.614 -6.898 -0.777
H29 -1.222 -4.569 0.882
H30 -2.671 -7.425 -0.209

**CC(=O)OCCP(C)C**

atom x y z
C1 3.977 -3.475 5.215
C2 1.960 -1.978 3.901
O3 -0.243 -2.543 3.794
O4 2.936 0.113 2.838
C5 1.162 1.682 1.497
C6 0.702 0.703 -1.152
P7 -1.464 2.790 -2.927
C8 -1.610 0.948 -5.863
C9 -4.484 1.810 -1.522
H10 4.888 -2.309 6.642
H11 5.415 -4.032 3.857
H12 3.143 -5.132 6.080
H13 -0.585 1.762 2.577
H14 2.035 3.541 1.458
H15 2.491 0.649 -2.178
H16 -0.068 -1.208 -1.072
H17 -2.055 -1.032 -5.500
H18 0.198 1.062 -6.841
H19 -3.051 1.743 -7.097
H20 -6.025 2.593 -2.637
H21 -4.668 -0.243 -1.460
H22 -4.652 2.552 0.390